Relaxed molecules, computed positions (Å). Atoms in the order of the SMILES, hydrogens last

Positions:
C1 -0.513 -2.239 -3.380
C2 0.445 -1.261 -2.745
O3 1.579 -1.096 -3.166
N4 -0.027 -0.571 -1.677
C5 0.778 0.455 -1.030
C6 1.942 -0.154 -0.210
C7 1.542 -0.007 1.271
C8 0.041 0.289 1.248
C9 -0.482 0.916 2.521
C10 -1.978 1.075 2.524
O11 -2.740 0.600 1.721
O12 -2.399 1.821 3.565
C13 -0.083 1.173 0.007
H14 -1.454 -2.327 -2.841
H15 -0.711 -1.913 -4.398
H16 -0.031 -3.213 -3.429
H17 -0.984 -0.692 -1.396
H18 1.153 1.121 -1.805
H19 2.875 0.360 -0.428
H20 2.079 -1.194 -0.497
H21 1.788 -0.884 1.867
H22 2.061 0.845 1.719
H23 -0.506 -0.640 1.069
H24 -0.228 0.308 3.393
H25 -0.033 1.896 2.694
H26 -3.362 1.851 3.505
H27 0.356 2.150 0.223
H28 -1.110 1.329 -0.324

Bonds of each atom but hydrogen, with their lengths:
C1: C2 1.509, H14 1.088, H15 1.087, H16 1.088
C2: C1 1.509, O3 1.221, N4 1.356
O3: C2 1.221
N4: C2 1.356, C5 1.456, H17 1.005
C5: N4 1.456, C6 1.549, C13 1.527, H18 1.088
C6: C5 1.549, C7 1.541, H19 1.087, H20 1.088
C7: C6 1.541, C8 1.530, H21 1.089, H22 1.094
C8: C7 1.530, C9 1.512, C13 1.529, H23 1.093
C9: C8 1.512, C10 1.504, H24 1.093, H25 1.092
C10: C9 1.504, O11 1.205, O12 1.348
O11: C10 1.205
O12: C10 1.348, H26 0.965
C13: C5 1.527, C8 1.529, H27 1.093, H28 1.090

Double bonds: C2=O3, C10=O11

SMILES: CC(=O)N[C@@H]1CC[C@@H](CC(=O)O)C1

Positions:
C1 -1.637 -0.016 1.816
C2 -1.663 0.988 0.938
C3 -1.412 2.417 1.309
C4 -1.886 0.725 -0.539
C5 -0.522 0.635 -1.162
O6 0.090 1.569 -1.633
C7 0.163 -0.739 -1.128
O8 -0.455 -1.750 -0.917
C9 1.648 -0.702 -1.437
O10 2.220 -2.000 -1.375
C11 2.765 -2.319 -0.192
F12 3.855 -1.585 0.073
F13 1.928 -2.128 0.832
F14 3.117 -3.586 -0.226
H15 -1.444 0.168 2.864
H16 -1.807 -1.038 1.506
H17 -2.297 3.022 1.104
H18 -0.598 2.834 0.714
H19 -1.163 2.512 2.363
H20 -2.424 1.547 -1.004
H21 -2.416 -0.214 -0.684
H22 1.791 -0.336 -2.451
H23 2.150 -0.003 -0.767

Bonds of each atom but hydrogen, with their lengths:
C1: C2 1.334, H15 1.081, H16 1.081
C2: C1 1.334, C3 1.498, C4 1.517
C3: C2 1.498, H17 1.091, H18 1.091, H19 1.087
C4: C2 1.517, C5 1.502, H20 1.087, H21 1.088
C5: C4 1.502, O6 1.212, C7 1.536
O6: C5 1.212
C7: C5 1.536, O8 1.204, C9 1.517
O8: C7 1.204
C9: C7 1.517, O10 1.420, H22 1.087, H23 1.091
O10: C9 1.420, C11 1.341
C11: O10 1.341, F12 1.341, F13 1.336, F14 1.315
F12: C11 1.341
F13: C11 1.336
F14: C11 1.315

Double bonds: C1=C2, C5=O6, C7=O8

SMILES: C=C(C)CC(=O)C(=O)COC(F)(F)F